Geometry, calculated (gas phase, Å, at the energy minimum)

60
C20H37NOSi
C 0.850 0.488 0.650
C -0.235 -3.225 0.132
C 1.442 2.920 1.227
H -2.877 -3.805 0.801
H -2.719 -5.548 0.789
C -0.839 -4.486 0.743
H 1.833 -1.555 -0.727
N -2.136 -0.946 -2.201
Si -0.803 0.404 -0.288
H -0.361 0.040 -2.566
C 2.944 2.862 1.540
H -2.019 -0.938 1.467
C -0.392 -3.208 -1.389
C -2.137 0.019 0.960
C 3.636 4.160 1.136
H -1.848 -3.583 -2.905
H 1.997 -0.833 -2.324
H 3.064 2.701 2.615
H -3.691 -2.299 -1.945
H -2.102 0.793 1.729
H -0.721 -4.469 1.828
H 0.186 -4.059 -1.774
H 0.987 -0.458 1.175
H 1.030 6.262 2.017
H 3.472 6.284 1.491
C -1.177 2.103 -0.977
H 1.352 5.581 0.432
H 4.697 4.109 1.388
H -0.375 2.471 -1.619
H -0.289 -5.359 0.377
C -1.851 -3.415 -1.821
H 3.126 5.286 2.893
H -0.264 4.160 1.670
H 3.571 4.278 0.050
H 0.868 3.980 2.993
H -1.336 2.834 -0.183
C -2.675 -2.151 -1.573
C -0.723 -0.704 -1.844
C 0.809 1.607 1.647
H -0.718 -2.351 0.574
H -2.208 -1.051 -3.208
H -2.089 2.050 -1.575
C -2.308 -4.630 0.366
H -3.118 0.047 0.485
H -2.759 -1.964 -0.503
C -2.470 -4.642 -1.151
H 3.404 2.011 1.033
C 2.985 5.362 1.811
C 1.634 -1.710 -1.785
H -3.526 -4.717 -1.423
O 0.296 1.473 2.742
C 0.157 -1.948 -2.068
C 1.492 5.416 1.505
H -1.980 -5.539 -1.544
H 0.823 -3.162 0.393
H 0.073 -2.147 -3.146
H 1.330 3.019 0.141
H 2.223 -2.569 -2.110
H 1.664 0.634 -0.062
C 0.800 4.120 1.912

Structure: C[C@H]1[C@H]2CCCC[C@H]2CN[C@H]1[Si](C)(C)CC(=O)C1CCCCC1

38
C10H14N10O4
C -3.547 -4.997 -0.864
C 1.392 0.987 -1.568
O -2.387 -2.384 -2.622
C 0.701 0.572 1.494
O 3.542 2.143 -2.779
H -4.408 -5.636 -1.049
N 4.715 3.726 -1.904
H 1.277 1.070 -2.646
C -1.143 -1.182 -0.989
C 1.674 2.606 2.243
H -2.059 -5.079 0.374
N 0.719 4.730 1.688
O -2.917 -5.500 0.301
H 1.262 2.611 3.253
H -4.694 -3.510 0.172
N 4.542 3.146 -2.995
H -2.884 -5.053 -1.729
C -4.017 -3.566 -0.677
N 1.884 3.924 1.795
N 3.926 3.218 -0.904
H 2.387 3.948 0.920
N -0.891 -0.939 0.339
N -0.402 -0.500 -1.826
H -4.535 -3.230 -1.575
C 3.243 2.280 -1.493
N 0.394 0.224 -0.990
H -2.690 -2.355 0.506
N -2.908 -2.664 -0.426
C -2.202 -2.133 -1.448
O 0.726 1.915 1.384
C 0.075 -0.057 0.320
N 2.314 1.499 -0.857
H 0.541 5.142 2.594
C 1.159 -0.179 2.501
H 2.616 2.058 2.209
H 1.067 -1.250 2.434
H 1.609 0.249 3.382
H -0.081 4.163 1.432

Structure: C=C(OCNN)c1nc(C(=O)NCCO)nn1/C=N/c1nnno1